## Bond dissociation enthalpy by substituent, computed (isolated molecules, 298.15 K, machine-learned potential, ±2 kJ/mol)

substituent: molecule, product, bond dissociation enthalpy (kJ/mol)
- chloro: NC(F)C(=O)NCCl, N[C](F)C(=O)NCCl + [H], 364
- acetoxy: CC(=O)OCNC(=O)C(N)F, CC(=O)OCNC(=O)[C](N)F + [H], 365
- carboxy: NC(F)C(=O)NCC(=O)O, N[C](F)C(=O)NCC(=O)O + [H], 365
- fluoro: NC(F)C(=O)NCF, N[C](F)C(=O)NCF + [H], 365
- aminomethyl: NCCNC(=O)C(N)F, NCCNC(=O)[C](N)F + [H], 366
- methoxy: COCNC(=O)C(N)F, COCNC(=O)[C](N)F + [H], 366
- acetamido: CC(=O)NCNC(=O)C(N)F, CC(=O)NCNC(=O)[C](N)F + [H], 367
- cyano: N#CCNC(=O)C(N)F, N#CCNC(=O)[C](N)F + [H], 367
- trifluoromethyl: NC(F)C(=O)NCC(F)(F)F, N[C](F)C(=O)NCC(F)(F)F + [H], 368
- methylthio: CSCNC(=O)C(N)F, CSCNC(=O)[C](N)F + [H], 368
- formyl: NC(F)C(=O)NCC=O, N[C](F)C(=O)NCC=O + [H], 368
- acetyl: CC(=O)CNC(=O)C(N)F, CC(=O)CNC(=O)[C](N)F + [H], 369
- 4-(trifluoromethyl)phenyl: NC(F)C(=O)NCc1ccc(C(F)(F)F)cc1, N[C](F)C(=O)NCc1ccc(C(F)(F)F)cc1 + [H], 369
- amino: NCNC(=O)C(N)F, NCNC(=O)[C](N)F + [H], 370
- isopropyl: CC(C)CNC(=O)C(N)F, CC(C)CNC(=O)[C](N)F + [H], 370
- ethyl: CCCNC(=O)C(N)F, CCCNC(=O)[C](N)F + [H], 370
- 2-oxopropyl: CC(=O)CCNC(=O)C(N)F, CC(=O)CCNC(=O)[C](N)F + [H], 370
- cyclopropyl: NC(F)C(=O)NCC1CC1, N[C](F)C(=O)NCC1CC1 + [H], 370
- tert-butyl: CC(C)(C)CNC(=O)C(N)F, CC(C)(C)CNC(=O)[C](N)F + [H], 371
- benzyl: NC(F)C(=O)NCCc1ccccc1, N[C](F)C(=O)NCCc1ccccc1 + [H], 373

- isopropyl: CC(C)N1CCC(S)C1, CC(C)N1C[CH]C(S)C1 + [H], 401
- tert-butyl: CC(C)(C)N1CCC(S)C1, CC(C)(C)N1C[CH]C(S)C1 + [H], 401
- H: SC1CCNC1, SC1[CH]CNC1 + [H], 401
- ethyl: CCN1CCC(S)C1, CCN1C[CH]C(S)C1 + [H], 402
- dimethylamino: CN(C)N1CCC(S)C1, CN(C)N1C[CH]C(S)C1 + [H], 402
- trifluoromethyl: FC(F)(F)N1CCC(S)C1, FC(F)(F)N1C[CH]C(S)C1 + [H], 402
- amino: NN1CCC(S)C1, NN1C[CH]C(S)C1 + [H], 402
- benzyl: SC1CCN(Cc2ccccc2)C1, SC1[CH]CN(Cc2ccccc2)C1 + [H], 403
- ethynyl: C#CN1CCC(S)C1, C#CN1C[CH]C(S)C1 + [H], 404
- bromo: SC1CCN(Br)C1, SC1[CH]CN(Br)C1 + [H], 404
- phenyl: SC1CCN(c2ccccc2)C1, SC1[CH]CN(c2ccccc2)C1 + [H], 406
- cyano: N#CN1CCC(S)C1, N#CN1C[CH]C(S)C1 + [H], 406
- methoxy: CON1CCC(S)C1, CON1C[CH]C(S)C1 + [H], 406
- acetamido: CC(=O)NN1CCC(S)C1, CC(=O)NN1C[CH]C(S)C1 + [H], 407
- fluoro: FN1CCC(S)C1, FN1C[CH]C(S)C1 + [H], 408
- nitro: O=[N+]([O-])N1CCC(S)C1, O=[N+]([O-])N1C[CH]C(S)C1 + [H], 408
- methoxycarbonyl: COC(=O)N1CCC(S)C1, COC(=O)N1C[CH]C(S)C1 + [H], 409
- carboxy: O=C(O)N1CCC(S)C1, O=C(O)N1C[CH]C(S)C1 + [H], 409
- methylsulfonyl: CS(=O)(=O)N1CCC(S)C1, CS(=O)(=O)N1C[CH]C(S)C1 + [H], 411
- formyl: O=CN1CCC(S)C1, O=CN1C[CH]C(S)C1 + [H], 413

- aminomethyl: NCN1CCN(C(F)(F)F)CC1, NCN1[CH]CN(C(F)(F)F)CC1 + [H], 389
- phenyl: FC(F)(F)N1CCN(c2ccccc2)CC1, FC(F)(F)N1C[CH]N(c2ccccc2)CC1 + [H], 390
- vinyl: C=CN1CCN(C(F)(F)F)CC1, C=CN1[CH]CN(C(F)(F)F)CC1 + [H], 390
- H: FC(F)(F)N1CCNCC1, FC(F)(F)N1C[CH]NCC1 + [H], 390
- ethyl: CCN1CCN(C(F)(F)F)CC1, CCN1[CH]CN(C(F)(F)F)CC1 + [H], 391
- dimethylamino: CN(C)N1CCN(C(F)(F)F)CC1, CN(C)N1[CH]CN(C(F)(F)F)CC1 + [H], 391
- methyl: CN1CCN(C(F)(F)F)CC1, CN1[CH]CN(C(F)(F)F)CC1 + [H], 391
- isopropyl: CC(C)N1CCN(C(F)(F)F)CC1, CC(C)N1[CH]CN(C(F)(F)F)CC1 + [H], 393
- methylthio: CSN1CCN(C(F)(F)F)CC1, CSN1[CH]CN(C(F)(F)F)CC1 + [H], 394
- carbamoyl: NC(=O)N1CCN(C(F)(F)F)CC1, NC(=O)N1[CH]CN(C(F)(F)F)CC1 + [H], 396
- methoxycarbonyl: COC(=O)N1CCN(C(F)(F)F)CC1, COC(=O)N1[CH]CN(C(F)(F)F)CC1 + [H], 396
- nitro: O=[N+]([O-])N1CCN(C(F)(F)F)CC1, O=[N+]([O-])N1[CH]CN(C(F)(F)F)CC1 + [H], 397
- mercapto: FC(F)(F)N1CCN(S)CC1, FC(F)(F)N1C[CH]N(S)CC1 + [H], 398
- acetamido: CC(=O)NN1CCN(C(F)(F)F)CC1, CC(=O)NN1[CH]CN(C(F)(F)F)CC1 + [H], 398
- cyclopropyl: FC(F)(F)N1CCN(C2CC2)CC1, FC(F)(F)N1C[CH]N(C2CC2)CC1 + [H], 400
- methylsulfonyl: CS(=O)(=O)N1CCN(C(F)(F)F)CC1, CS(=O)(=O)N1[CH]CN(C(F)(F)F)CC1 + [H], 401
- acetoxy: CC(=O)ON1CCN(C(F)(F)F)CC1, CC(=O)ON1[CH]CN(C(F)(F)F)CC1 + [H], 401
- cyano: N#CN1CCN(C(F)(F)F)CC1, N#CN1[CH]CN(C(F)(F)F)CC1 + [H], 403
- trifluoromethyl: FC(F)(F)N1CCN(C(F)(F)F)CC1, FC(F)(F)N1[CH]CN(C(F)(F)F)CC1 + [H], 404
- fluoro: FN1CCN(C(F)(F)F)CC1, FN1[CH]CN(C(F)(F)F)CC1 + [H], 409